## Calculated conformers (isolated molecules, atoms numbered as in the SMILES, hydrogens last, ±0.1 kcal/mol)

### O=S(=O)(Nc1ccsn1)[C@@H]1CC[C@H]2NCC[C@H]2C1

| conformer | shape | relative energy (kcal/mol) |
| --- | --- | --- |
| 1 | O1-S2-N4-C5 170°; S2-N4-C5-C6 52°; O1-S2-C10-C11 71°; S2 on C10 equatorial; N14 on C13 equatorial; C16 on C17 axial | 0.00 |
| 2 | O1-S2-N4-C5 58°; S2-N4-C5-C6 -49°; O1-S2-C10-C11 -172°; S2 on C10 equatorial; N14 on C13 equatorial; C16 on C17 axial | 0.18 |
| 3 | O1-S2-N4-C5 -174°; S2-N4-C5-C6 -47°; O1-S2-C10-C11 55°; S2 on C10 axial; N14 on C13 axial; C16 on C17 equatorial | 0.36 |
| 4 | O1-S2-N4-C5 -173°; S2-N4-C5-C6 42°; O1-S2-C10-C11 -174°; S2 on C10 equatorial; N14 on C13 equatorial; C16 on C17 axial | 1.14 |

### COC(=O)C[C@@H](OC(C)=O)B(O)O

| conformer | shape | relative energy (kcal/mol) |
| --- | --- | --- |
| 1 | C1-O2-C3-O4 0°; O2-C3-C5-C6 -43°; C3-C5-C6-O7 -56°; C5-C6-O7-C8 -79°; C6-O7-C8-C9 178° | 0.00 |
| 2 | C1-O2-C3-O4 -1°; O2-C3-C5-C6 172°; C3-C5-C6-O7 -68°; C5-C6-O7-C8 -169°; C6-O7-C8-C9 175°; hydrogen bond O13-H···O10 1.89 Å | 0.06 |
| 3 | C1-O2-C3-O4 0°; O2-C3-C5-C6 -119°; C3-C5-C6-O7 58°; C5-C6-O7-C8 76°; C6-O7-C8-C9 -172° | 1.64 |
| 4 | C1-O2-C3-O4 1°; O2-C3-C5-C6 -148°; C3-C5-C6-O7 64°; C5-C6-O7-C8 162°; C6-O7-C8-C9 177° | 4.26 |
| 5 | C1-O2-C3-O4 1°; O2-C3-C5-C6 70°; C3-C5-C6-O7 47°; C5-C6-O7-C8 75°; C6-O7-C8-C9 -172° | 4.77 |

### S[C@@H](Br)Cc1cccs1

| conformer | shape | relative energy (kcal/mol) |
| --- | --- | --- |
| 1 | H10-S1-C2-Br3 -73°; S1-C2-C4-C5 -60°; C2-C4-C5-C6 -84° | 0.00 |
| 2 | H10-S1-C2-Br3 -178°; S1-C2-C4-C5 66°; C2-C4-C5-C6 -102° | 0.00 |
| 3 | H10-S1-C2-Br3 54°; S1-C2-C4-C5 59°; C2-C4-C5-C6 -107° | 0.19 |
| 4 | H10-S1-C2-Br3 -69°; S1-C2-C4-C5 170°; C2-C4-C5-C6 102° | 0.30 |
| 5 | H10-S1-C2-Br3 59°; S1-C2-C4-C5 174°; C2-C4-C5-C6 108° | 0.31 |

### N[C@@H]1C[C@@H](O)OC1=O

| conformer | shape | relative energy (kcal/mol) |
| --- | --- | --- |
| 1 | H9-N1-C2-C3 62°; C3-C4-O5-H15 175° | 0.00 |
| 2 | H9-N1-C2-C3 -73°; C3-C4-O5-H15 -174° | 2.14 |
| 3 | H9-N1-C2-C3 59°; C3-C4-O5-H15 49° | 2.72 |
| 4 | H9-N1-C2-C3 57°; C3-C4-O5-H15 -177° | 2.81 |
| 5 | H9-N1-C2-C3 57°; C3-C4-O5-H15 52° | 3.81 |

### N[C@@H]1C[C@H](O)OC1=O

| conformer | shape | relative energy (kcal/mol) |
| --- | --- | --- |
| 1 | H9-N1-C2-C3 -75°; C3-C4-O5-H15 -44°; hydrogen bond O5-H···N1 2.13 Å | 0.00 |
| 2 | H9-N1-C2-C3 54°; C3-C4-O5-H15 -175° | 0.99 |
| 3 | H9-N1-C2-C3 60°; C3-C4-O5-H15 176° | 1.87 |
| 4 | H9-N1-C2-C3 152°; C3-C4-O5-H15 176° | 2.47 |
| 5 | H9-N1-C2-C3 178°; C3-C4-O5-H15 -52° | 2.80 |

### NCc1cnc(C=O)cn1

| conformer | shape | relative energy (kcal/mol) |
| --- | --- | --- |
| 1 | H11-N1-C2-C3 56°; N1-C2-C3-C4 -180°; N5-C6-C7-O8 -180° | 0.00 |
| 2 | H11-N1-C2-C3 68°; N1-C2-C3-C4 69°; N5-C6-C7-O8 -180° | 0.20 |
| 3 | H11-N1-C2-C3 -166°; N1-C2-C3-C4 22°; N5-C6-C7-O8 1° | 3.37 |
| 4 | H11-N1-C2-C3 -58°; N1-C2-C3-C4 180°; N5-C6-C7-O8 0° | 3.58 |
| 5 | H11-N1-C2-C3 174°; N1-C2-C3-C4 89°; N5-C6-C7-O8 -1° | 5.53 |